Computed reaction thermochemistry (gas phase, 298.15 K, ±0.8 kcal/mol):

reaction,type,reaction enthalpy (kcal/mol)
CC(=O)c1c(C(=O)Nc2ncns2)nnn1C(C)=O + water (O) = CC(=O)c1c(C(=O)Nc2ncns2)nnn1C(C)(O)O,hydration of the carbonyl group,-4.8
C[Si](C)(C)C(=O)CCC(=O)B(O)O + water (O) = C[Si](C)(C)C(=O)CCC(O)(O)B(O)O,hydration of the carbonyl group,-7.2
CCC=C=CCC + chlorine (ClCl) = CCC=C=CC(C)Cl + hydrogen chloride (Cl),chlorination of a saturated carbon,-31.3
Nc1nncn1C(=O)O + nitric acid (O[N+](=O)[O-]) = Nc1nnc([N+](=O)[O-])n1C(=O)O + water (O),nitration of the aromatic ring with nitric acid,-17.9
NC(=O)c1cnc([N+](=O)[O-])nc1 + 3 hydrogen ([H][H]) = NC(=O)c1cnc(N)nc1 + 2 water (O),reduction of the nitro group with hydrogen,-128.6
c1nc2c(c3c1CSCN3)CC2 + chlorine (ClCl) = Clc1nc2c(c3c1CSCN3)CC2 + hydrogen chloride (Cl),chlorination of the aromatic ring,-30.9
CN(C)c1snc2ccccc12 + chlorine (ClCl) = CN(C)c1snc2cc(Cl)ccc12 + hydrogen chloride (Cl),chlorination of the aromatic ring,-29.5